# Calculated conformers (isolated molecules, atoms numbered as in the SMILES, hydrogens last, ±0.004 eV)

## O=C(Nc1cnncn1)c1cccc2nccnc12

conformer	shape	ΔE (eV)
1	O1-C2-N3-C4 0°; C2-N3-C4-C5 0°; O1-C2-C10-C11 0°; hydrogen bond N3-H···N18 1.86 Å	0.000
2	O1-C2-N3-C4 0°; C2-N3-C4-C5 -179°; O1-C2-C10-C11 -1°; hydrogen bond N3-H···N18 1.84 Å	0.273

## N#CC[C@H](C=O)CC(F)F

conformer	shape	ΔE (eV)
1	C2-C3-C4-C5 -176°; C3-C4-C5-O6 9°; C3-C4-C7-C8 64°; C4-C7-C8-F9 54°	0.000
2	C2-C3-C4-C5 -59°; C3-C4-C5-O6 -122°; C3-C4-C7-C8 -169°; C4-C7-C8-F9 57°	0.008
3	C2-C3-C4-C5 66°; C3-C4-C5-O6 -132°; C3-C4-C7-C8 -167°; C4-C7-C8-F9 173°	0.010
4	C2-C3-C4-C5 -56°; C3-C4-C5-O6 -128°; C3-C4-C7-C8 -68°; C4-C7-C8-F9 69°	0.023
5	C2-C3-C4-C5 -170°; C3-C4-C5-O6 -135°; C3-C4-C7-C8 66°; C4-C7-C8-F9 -180°	0.047

## C=CCCOCC(=C)C

conformer	shape	ΔE (eV)
1	C1-C2-C3-C4 -117°; C2-C3-C4-O5 -63°; C3-C4-O5-C6 176°; C4-O5-C6-C7 -68°; O5-C6-C7-C8 130°	0.000
2	C1-C2-C3-C4 -119°; C2-C3-C4-O5 -63°; C3-C4-O5-C6 178°; C4-O5-C6-C7 68°; O5-C6-C7-C8 -128°	0.012
3	C1-C2-C3-C4 121°; C2-C3-C4-O5 64°; C3-C4-O5-C6 -177°; C4-O5-C6-C7 178°; O5-C6-C7-C8 127°	0.029
4	C1-C2-C3-C4 -121°; C2-C3-C4-O5 -64°; C3-C4-O5-C6 177°; C4-O5-C6-C7 179°; O5-C6-C7-C8 -2°	0.032
5	C1-C2-C3-C4 -115°; C2-C3-C4-O5 -176°; C3-C4-O5-C6 -179°; C4-O5-C6-C7 -178°; O5-C6-C7-C8 -126°	0.038

## O=C(/C=C(/O)Cl)CC1CC1

conformer	shape	ΔE (eV)
1	O1-C2-C3-C4 -2°; C3-C4-O5-H12 -180°; O1-C2-C7-C8 5°; C2-C7-C8-C9 157°	0.000
2	O1-C2-C3-C4 4°; C3-C4-O5-H12 -179°; O1-C2-C7-C8 -104°; C2-C7-C8-C9 147°	0.008
3	O1-C2-C3-C4 1°; C3-C4-O5-H12 180°; O1-C2-C7-C8 115°; C2-C7-C8-C9 93°	0.014
4	O1-C2-C3-C4 -176°; C3-C4-O5-H12 180°; O1-C2-C7-C8 -5°; C2-C7-C8-C9 -87°	0.047